Geometry, computed (isolated molecules, Å, at the energy minimum):

C=C[C@@]1(F)CCC[C@@H](S)C1, C8H13FS

Rotational constants (GHz): 1.928, 0.728, 0.606

23
C=C[C@@]1(F)CCC[C@@H](S)C1
C -0.433 1.416 -3.030
C 0.286 1.126 -1.949
C -0.167 0.229 -0.841
F -1.454 -0.242 -1.141
C 0.735 -0.990 -0.705
C 0.307 -1.883 0.453
C 0.251 -1.098 1.760
C -0.685 0.096 1.631
S -0.837 1.028 3.181
C -0.272 0.997 0.473
H -0.043 2.075 -3.791
H -1.420 1.002 -3.171
H 1.276 1.549 -1.819
H 0.722 -1.533 -1.651
H 1.757 -0.635 -0.545
H 0.998 -2.721 0.547
H -0.678 -2.301 0.238
H -0.075 -1.733 2.583
H 1.252 -0.732 2.014
H -1.700 -0.265 1.449
H 0.456 1.361 3.272
H 0.705 1.439 0.691
H -0.981 1.815 0.350

C=C[C@@]1(F)CCC[C@H](S)C1, C8H13FS

Rotational constants (GHz): 1.782, 0.730, 0.640

23
C=C[C@@]1(F)CCC[C@H](S)C1
C 0.262 -1.462 -2.805
C 0.259 -1.112 -1.521
C -0.451 0.091 -0.974
F -1.102 0.731 -2.033
C -1.517 -0.286 0.047
C -0.902 -0.776 1.355
C 0.054 0.262 1.936
C 1.136 0.633 0.928
S 2.313 1.846 1.595
C 0.522 1.111 -0.384
H 0.792 -2.344 -3.133
H -0.263 -0.878 -3.545
H 0.793 -1.717 -0.798
H -2.110 0.612 0.238
H -2.178 -1.035 -0.388
H -0.369 -1.716 1.192
H -1.696 -0.991 2.071
H -0.504 1.168 2.192
H 0.515 -0.101 2.854
H 1.767 -0.240 0.742
H 1.424 2.837 1.742
H -0.044 2.027 -0.196
H 1.298 1.340 -1.113

CC/C=C/C=C/Oc1ccccc1, C12H14O

Rotational constants (GHz): 3.115, 0.229, 0.218

27
CC/C=C/C=C/Oc1ccccc1
C 1.461 4.180 3.068
C 1.297 2.701 3.410
C 0.234 2.045 2.590
C 0.440 1.009 1.766
C -0.597 0.390 0.965
C -0.355 -0.659 0.173
O -1.370 -1.285 -0.495
C -1.054 -1.916 -1.672
C -1.887 -2.964 -2.052
C -1.644 -3.630 -3.244
C -0.574 -3.260 -4.055
C 0.244 -2.208 -3.668
C 0.008 -1.524 -2.478
H 1.740 4.306 2.023
H 2.229 4.642 3.686
H 0.529 4.721 3.232
H 2.242 2.176 3.261
H 1.047 2.608 4.470
H -0.769 2.458 2.668
H 1.441 0.593 1.684
H -1.604 0.782 1.020
H 0.626 -1.106 0.063
H -2.707 -3.240 -1.405
H -2.289 -4.446 -3.538
H -0.386 -3.784 -4.980
H 1.070 -1.904 -4.296
H 0.628 -0.685 -2.196

CC/C=C\C=C/Oc1ccccc1, C12H14O

Rotational constants (GHz): 2.882, 0.261, 0.250

27
CC/C=C\C=C/Oc1ccccc1
C 1.917 -4.594 -0.062
C 0.703 -4.042 0.684
C 1.014 -2.738 1.349
C 0.497 -1.534 1.056
C -0.490 -1.261 0.028
C -1.000 -0.047 -0.212
O -0.678 1.026 0.574
C -0.752 2.272 0.004
C -0.553 2.492 -1.354
C -0.619 3.794 -1.845
C -0.867 4.861 -0.993
C -1.048 4.625 0.368
C -0.995 3.333 0.870
H 2.765 -4.713 0.612
H 1.699 -5.565 -0.504
H 2.219 -3.914 -0.858
H -0.135 -3.938 -0.003
H 0.395 -4.762 1.445
H 1.759 -2.782 2.136
H 0.836 -0.676 1.623
H -0.858 -2.063 -0.595
H -1.728 0.147 -0.988
H -0.328 1.667 -2.014
H -0.464 3.968 -2.901
H -0.912 5.868 -1.381
H -1.237 5.449 1.041
H -1.139 3.127 1.920

CC/C=C\C=C\Oc1ccccc1, C12H14O

Rotational constants (GHz): 2.800, 0.246, 0.239

27
CC/C=C\C=C\Oc1ccccc1
C 0.661 1.070 4.866
C -0.110 1.757 3.740
C 0.796 2.190 2.632
C 0.762 1.784 1.353
C -0.177 0.842 0.775
C -0.137 0.523 -0.522
O -1.084 -0.290 -1.076
C -0.728 -1.008 -2.191
C 0.578 -1.406 -2.447
C 0.846 -2.153 -3.592
C -0.176 -2.509 -4.462
C -1.482 -2.115 -4.182
C -1.763 -1.363 -3.051
H 1.433 1.728 5.263
H -0.002 0.795 5.685
H 1.149 0.167 4.502
H -0.889 1.093 3.367
H -0.620 2.636 4.144
H 1.570 2.899 2.910
H 1.500 2.193 0.671
H -0.941 0.385 1.390
H 0.595 0.930 -1.211
H 1.371 -1.160 -1.756
H 1.862 -2.465 -3.793
H 0.039 -3.091 -5.346
H -2.286 -2.389 -4.850
H -2.768 -1.043 -2.818

COC(=O)CC(=O)C(=O)Cc1ccc(OC)cc1, C13H14O5

Rotational constants (GHz): 0.575, 0.276, 0.228

32
COC(=O)CC(=O)C(=O)Cc1ccc(OC)cc1
C 2.496 2.209 2.708
O 1.142 2.064 3.161
C 0.331 1.472 2.280
O 0.675 1.084 1.193
C -1.081 1.377 2.798
C -1.863 0.394 1.962
O -2.871 0.683 1.362
C -1.346 -1.052 1.967
O -0.617 -1.398 2.870
C -1.789 -1.937 0.833
C -0.972 -1.584 -0.388
C -1.433 -0.671 -1.326
C -0.652 -0.298 -2.419
C 0.617 -0.847 -2.571
O 1.465 -0.554 -3.593
C 1.023 0.404 -4.534
C 1.093 -1.766 -1.634
C 0.307 -2.123 -0.555
H 3.017 2.716 3.511
H 2.525 2.797 1.795
H 2.932 1.232 2.519
H -1.062 1.061 3.840
H -1.559 2.352 2.730
H -2.847 -1.769 0.639
H -1.624 -2.970 1.132
H -2.414 -0.230 -1.202
H -1.042 0.416 -3.127
H 1.831 0.517 -5.248
H 0.124 0.065 -5.052
H 0.823 1.364 -4.054
H 2.081 -2.181 -1.772
H 0.689 -2.827 0.173